Relaxed molecules, computed positions (pm). Atoms in the order of the SMILES, hydrogens last

atom	x (pm)	y (pm)	z (pm)
C1	-256.3	-140.4	67.1
S2	-243.2	37.9	81.2
O3	-271.3	92.2	-55.2
C4	-64.0	49.3	105.0
C5	16.3	18.2	-20.9
O6	-11.1	111.4	-122.9
C7	165.6	32.0	9.9
O8	201.1	166.3	25.0
C9	253.3	-34.5	-95.8
F10	218.3	-163.3	-111.0
F11	245.2	24.2	-214.7
F12	381.3	-32.5	-58.2
H13	-194.8	-176.2	-15.1
H14	-361.0	-161.1	46.5
H15	-227.4	-186.2	161.4
H16	-44.6	152.0	136.0
H17	-38.9	-17.7	187.4
H18	-3.4	-83.9	-54.5
H19	-108.0	118.5	-129.5
H20	188.9	-19.7	103.1
H21	153.9	213.6	-44.7

SMILES: C[S@](=O)C[C@@H](O)[C@H](O)C(F)(F)F

---

atom	x (pm)	y (pm)	z (pm)
O1	-238.6	-125.0	-59.1
B2	-112.6	-176.9	-62.4
O3	-98.7	-311.8	-44.1
C4	6.1	-80.0	-85.9
C5	-17.1	48.0	-163.2
C6	1.0	56.3	-15.3
C7	126.6	110.5	38.3
C8	142.7	164.5	159.5
S9	13.9	172.6	279.2
H10	-304.6	-192.5	-41.9
H11	-7.6	-340.8	-46.3
H12	106.0	-121.0	-94.0
H13	-116.3	64.3	-202.2
H14	64.0	83.8	-224.8
H15	-88.2	74.7	42.9
H16	213.6	105.1	-26.3
H17	239.2	201.4	190.9
H18	70.8	266.8	354.8

SMILES: OB(O)[C@H]1C[C@@H]1/C=C\S

---

atom	x (pm)	y (pm)	z (pm)
C1	45.4	-460.8	-52.2
C2	87.7	-318.4	-35.5
O3	66.5	-228.6	-113.0
O4	153.4	-300.5	81.1
C5	179.2	-164.6	111.3
C6	47.6	-92.7	140.7
O7	-55.3	-155.9	156.8
N8	54.1	42.9	147.6
C9	173.6	117.7	113.0
C10	-70.5	117.6	151.8
C11	-108.7	171.8	16.1
C12	-144.6	305.1	0.1
C13	-180.6	355.4	-124.6
C14	-179.7	270.2	-233.9
Cl15	-223.0	331.5	-390.1
C16	-143.6	136.6	-220.6
C17	-108.4	87.9	-95.6
H18	126.4	-528.1	-25.6
H19	-37.5	-479.3	15.8
H20	13.4	-477.3	-154.5
H21	231.1	-117.1	28.3
H22	243.0	-165.0	199.4
H23	262.4	69.7	153.0
H24	166.4	216.5	158.0
H25	184.6	130.1	5.0
H26	-59.9	199.8	222.8
H27	-146.8	49.5	188.7
H28	-144.5	371.4	85.8
H29	-208.3	459.1	-137.1
H30	-143.4	72.0	-307.1
H31	-80.0	-16.1	-85.5

SMILES: CC(=O)OCC(=O)N(C)Cc1ccc(Cl)cc1

---

atom	x (pm)	y (pm)	z (pm)
N1	-470.7	-252.3	391.2
C2	-390.7	-201.8	324.4
C3	-291.4	-139.3	241.8
C4	-318.2	-16.6	181.4
C5	-221.8	44.0	101.9
C6	-98.6	-17.4	82.0
C7	7.9	45.6	-4.3
O8	-38.5	171.5	-49.6
C9	42.5	-42.8	-121.4
C10	163.3	-50.9	-177.8
C11	286.1	24.5	-136.3
C12	307.6	148.5	-221.5
O13	202.8	240.8	-192.4
C14	-72.6	-140.4	142.6
C15	-167.9	-201.6	222.3
H16	-413.9	30.8	197.2
H17	-241.1	139.2	54.9
H18	96.7	59.5	58.4
H19	32.2	207.0	-105.3
H20	-40.0	-97.8	-165.2
H21	173.9	-113.2	-266.0
H22	374.1	-39.2	-147.2
H23	281.2	55.4	-32.0
H24	306.5	122.2	-327.5
H25	404.2	193.4	-197.6
H26	211.1	316.5	-250.5
H27	23.0	-188.7	126.9
H28	-147.8	-296.7	269.3

SMILES: N#Cc1ccc([C@H](O)/C=C\CCO)cc1

---

atom	x (pm)	y (pm)	z (pm)
C1	-134.3	-279.6	-254.0
C2	-94.3	-223.9	-138.6
C3	17.2	-281.0	-62.0
C4	101.8	-216.0	19.9
C5	105.5	-71.7	45.4
C6	85.2	21.9	-55.7
C7	83.8	158.7	-29.1
C8	104.4	203.4	101.1
O9	104.0	333.8	138.5
C10	78.4	429.4	37.3
C11	128.6	111.1	203.2
C12	129.9	-24.1	175.1
C13	-177.8	-109.1	-87.6
C14	-207.9	-100.7	60.1
O15	-227.3	-30.1	-165.2
H16	-84.1	-366.4	-294.5
H17	-217.7	-237.9	-308.5
H18	32.6	-387.5	-75.1
H19	175.0	-275.7	73.3
H20	70.5	-11.4	-157.5
H21	67.0	227.9	-110.1
H22	-19.0	412.7	-9.0
H23	79.1	526.0	86.7
H24	155.9	427.2	-39.4
H25	145.8	147.8	303.4
H26	148.2	-94.9	255.0
H27	-316.0	-106.0	72.0
H28	-174.7	-4.0	97.6
H29	-160.6	-179.9	117.5

SMILES: C=C(/C=C\c1ccc(OC)cc1)C(C)=O

---

atom	x (pm)	y (pm)	z (pm)
O1	100.7	16.5	313.3
C2	151.5	-74.0	252.6
O3	253.6	-146.7	302.9
C4	111.5	-122.4	116.0
C5	14.9	-29.2	45.7
C6	73.5	106.0	6.0
C7	-30.9	161.9	-90.5
C8	-82.5	38.5	-167.9
C9	-232.2	40.6	-182.5
F10	-294.8	34.4	-64.1
F11	-276.4	-63.1	-255.1
F12	-274.6	152.1	-243.5
C13	-34.3	-84.8	-88.2
H14	271.3	-111.2	390.9
H15	202.2	-137.1	57.0
H16	67.8	-221.7	129.4
H17	-70.9	-11.4	110.9
H18	91.7	171.0	91.3
H19	168.5	90.1	-45.8
H20	8.2	238.4	-157.1
H21	-112.5	206.6	-33.6
H22	-43.5	36.7	-269.5
H23	49.0	-131.3	-141.1
H24	-111.9	-160.4	-77.1

SMILES: O=C(O)C[C@H]1CC[C@H](C(F)(F)F)C1

---

atom	x (pm)	y (pm)	z (pm)
O1	193.6	113.5	-110.5
S2	100.7	17.2	-68.2
O3	32.7	-70.1	-156.7
O4	172.1	-66.7	42.9
O5	-8.9	96.3	16.2
C6	-130.0	30.1	40.3
F7	-107.9	-75.3	125.6
H8	113.2	-137.7	72.2
H9	-193.9	102.2	90.0
H10	-171.6	-9.5	-51.7

SMILES: O=S(=O)(O)OCF

---

atom	x (pm)	y (pm)	z (pm)
C1	-185.0	-50.8	-19.8
S2	-68.3	-54.5	-155.6
O3	1.4	-186.6	-148.5
C4	52.2	64.3	-88.6
C5	103.9	22.8	45.0
O6	157.7	-100.8	56.5
C7	98.7	107.0	148.4
F8	145.6	72.6	269.0
H9	-261.5	-124.3	-43.2
H10	-134.0	-76.5	72.8
H11	-229.1	48.6	-14.0
H12	5.5	162.7	-85.7
H13	131.6	64.3	-163.5
H14	120.9	-156.3	-14.9
H15	60.6	207.6	142.3

SMILES: C[S@](=O)C/C(O)=C/F